**Effects of one substituent, computed (isolated molecules, 298.15 K, ±0.6 kcal/mol)**

**Bond dissociation enthalpy**

substituent          molecule                   product                            bond dissociation enthalpy (kcal/mol)
dimethoxyphosphoryl  COP(=O)(OC)c1ccc(C=O)cc1   COP(=O)(OC)c1[c]cc(C=O)cc1 + [H]   113.4
bromo                O=Cc1ccc(Br)cc1            O=Cc1c[c]c(Br)cc1 + [H]            114.2
hydroperoxy          O=Cc1ccc(OO)cc1            O=Cc1c[c]c(OO)cc1 + [H]            114.4
methylsulfonyloxy    CS(=O)(=O)Oc1ccc(C=O)cc1   CS(=O)(=O)Oc1[c]cc(C=O)cc1 + [H]   114.7
nitro                O=Cc1ccc([N+](=O)[O-])cc1  O=Cc1c[c]c([N+](=O)[O-])cc1 + [H]  115.7

substituent     molecule                               product                                         bond dissociation enthalpy (kcal/mol)
H               CC(=O)C(=O)CC=O                        CC(=O)C(=O)[CH]C=O + [H]                        90.3
nitro           O=CCC(=O)C(=O)C[N+](=O)[O-]            O=C[CH]C(=O)C(=O)C[N+](=O)[O-] + [H]            90.6
4-methylphenyl  Cc1ccc(CC(=O)C(=O)CC=O)cc1             Cc1ccc(CC(=O)C(=O)[CH]C=O)cc1 + [H]             90.8
4-nitrophenyl   O=CCC(=O)C(=O)Cc1ccc([N+](=O)[O-])cc1  O=C[CH]C(=O)C(=O)Cc1ccc([N+](=O)[O-])cc1 + [H]  90.8
hydroxy         O=CCC(=O)C(=O)CO                       O=C[CH]C(=O)C(=O)CO + [H]                       93.6

**Proton affinity**

substituent  molecule                    product                         proton affinity (kcal/mol)
chloro       Cc1ccc(NC(=O)NCl)cc1        Cc1ccc(NC(=[OH+])NCl)cc1        212.3
ethynyl      C#CNC(=O)Nc1ccc(C)cc1       C#CNC(=[OH+])Nc1ccc(C)cc1       213.9
4-pyridyl    Cc1ccc(NC(=O)Nc2ccncc2)cc1  Cc1ccc(NC(=[OH+])Nc2ccncc2)cc1  216.8
H            Cc1ccc(NC(N)=O)cc1          Cc1ccc(NC(N)=[OH+])cc1          217.8
phenyl       Cc1ccc(NC(=O)Nc2ccccc2)cc1  Cc1ccc(NC(=[OH+])Nc2ccccc2)cc1  224.2